**Vibrations (calculated, gas phase, harmonic)**

C=C[C@@H](C[C@H](C=C)C(N)=O)OC(F)(F)F, C9H12F3NO2:

Harmonic vibrations (cm^-1): 23, 36, 42, 51, 69, 90, 95, 135, 180, 224, 236, 264, 267, 298, 319, 393, 418, 434, 463, 486, 550, 560, 608, 634, 636, 670, 679, 699, 732, 811, 872, 945, 946, 948, 952, 1004, 1019, 1023, 1030, 1075, 1093, 1128, 1143, 1168, 1184, 1228, 1265, 1281, 1292, 1311, 1322, 1327, 1343, 1398, 1408, 1428, 1454, 1460, 1468, 1630, 1687, 1701, 1761, 3057, 3062, 3089, 3114, 3141, 3149, 3159, 3170, 3238, 3256, 3604, 3741
Zero-point energy: 545 kJ/mol
Entropy at 298.15 K (vibrations below 60 cm^-1 counted as 60): 536.2 J/(mol K)
Rotational constants (GHz): 0.794, 0.408, 0.366

C=C[C@H](C[C@H](C=C)C(N)=O)OC(F)(F)F, C9H12F3NO2:

Harmonic vibrations (cm^-1): 18, 29, 36, 55, 70, 79, 100, 138, 172, 211, 236, 254, 275, 312, 336, 356, 420, 430, 467, 487, 512, 562, 605, 618, 632, 674, 688, 703, 734, 819, 884, 922, 953, 954, 955, 980, 1015, 1028, 1038, 1079, 1103, 1134, 1151, 1179, 1195, 1235, 1265, 1276, 1296, 1312, 1322, 1326, 1335, 1369, 1392, 1407, 1463, 1469, 1483, 1622, 1688, 1699, 1764, 3044, 3062, 3074, 3120, 3136, 3146, 3148, 3168, 3239, 3242, 3606, 3746
Zero-point energy: 545 kJ/mol
Entropy at 298.15 K (vibrations below 60 cm^-1 counted as 60): 538.4 J/(mol K)
Rotational constants (GHz): 0.829, 0.365, 0.323

C=C[C@H](C[C@H](C=C)C1CC1)C1CC1, C13H20:

Harmonic vibrations (cm^-1): 36, 53, 71, 78, 86, 106, 115, 178, 197, 238, 245, 292, 317, 382, 397, 421, 435, 506, 528, 670, 692, 773, 780, 810, 829, 832, 868, 884, 928, 932, 933, 942, 943, 957, 992, 996, 1019, 1023, 1047, 1050, 1058, 1072, 1075, 1105, 1122, 1128, 1136, 1136, 1191, 1200, 1204, 1214, 1224, 1225, 1256, 1277, 1295, 1301, 1320, 1323, 1349, 1381, 1419, 1423, 1462, 1462, 1474, 1475, 1489, 1517, 1518, 1690, 1691, 3012, 3021, 3034, 3060, 3124, 3127, 3136, 3137, 3140, 3140, 3141, 3141, 3146, 3146, 3224, 3226, 3231, 3231, 3237, 3239
Zero-point energy: 776 kJ/mol
Entropy at 298.15 K (vibrations below 60 cm^-1 counted as 60): 504.0 J/(mol K)
Rotational constants (GHz): 1.083, 0.466, 0.437

C=C[C@@H](C[C@H](C=C)C1CC1)NC(C)=O, C12H19NO:

Harmonic vibrations (cm^-1): 11, 43, 55, 65, 78, 86, 91, 116, 129, 182, 217, 230, 275, 292, 341, 390, 418, 439, 461, 475, 508, 564, 621, 636, 678, 699, 777, 817, 836, 898, 916, 931, 945, 945, 948, 984, 1000, 1010, 1018, 1025, 1032, 1053, 1059, 1080, 1094, 1115, 1138, 1139, 1181, 1199, 1204, 1226, 1255, 1272, 1283, 1304, 1322, 1326, 1343, 1359, 1407, 1407, 1424, 1457, 1463, 1480, 1480, 1490, 1496, 1522, 1550, 1690, 1691, 1740, 3021, 3026, 3057, 3071, 3093, 3127, 3134, 3140, 3141, 3141, 3145, 3148, 3148, 3160, 3227, 3231, 3240, 3244, 3634
Zero-point energy: 757 kJ/mol
Entropy at 298.15 K (vibrations below 60 cm^-1 counted as 60): 539.8 J/(mol K)
Rotational constants (GHz): 0.708, 0.488, 0.415

C=C[C@@H](C[C@H](C=C)C1CC1)OC(C)=O, C12H18O2:

Harmonic vibrations (cm^-1): 29, 45, 57, 70, 82, 101, 106, 124, 155, 170, 203, 249, 250, 286, 348, 377, 426, 441, 468, 531, 589, 607, 625, 681, 702, 767, 802, 834, 869, 920, 937, 944, 948, 954, 981, 997, 1011, 1025, 1027, 1035, 1052, 1059, 1069, 1072, 1081, 1117, 1141, 1149, 1202, 1223, 1224, 1251, 1280, 1289, 1322, 1324, 1333, 1346, 1377, 1410, 1418, 1441, 1454, 1459, 1471, 1480, 1486, 1487, 1516, 1690, 1694, 1792, 3009, 3035, 3064, 3079, 3095, 3132, 3139, 3139, 3141, 3148, 3155, 3155, 3171, 3181, 3226, 3240, 3242, 3244
Zero-point energy: 724 kJ/mol
Entropy at 298.15 K (vibrations below 60 cm^-1 counted as 60): 532.0 J/(mol K)
Rotational constants (GHz): 0.867, 0.475, 0.371

C=C[C@H](C[C@H](C=C)C1CC1)OC(C)=O, C12H18O2:

Harmonic vibrations (cm^-1): 19, 43, 50, 60, 68, 70, 83, 104, 138, 172, 204, 232, 286, 296, 342, 376, 407, 430, 444, 494, 550, 606, 628, 680, 722, 781, 817, 832, 874, 899, 936, 939, 952, 958, 962, 993, 1002, 1013, 1020, 1045, 1049, 1070, 1073, 1081, 1116, 1134, 1136, 1194, 1198, 1202, 1224, 1252, 1274, 1285, 1302, 1320, 1324, 1344, 1372, 1394, 1410, 1424, 1463, 1468, 1474, 1481, 1482, 1488, 1518, 1692, 1696, 1797, 3029, 3037, 3064, 3077, 3104, 3128, 3139, 3141, 3141, 3142, 3145, 3146, 3156, 3179, 3226, 3233, 3239, 3242
Zero-point energy: 723 kJ/mol
Entropy at 298.15 K (vibrations below 60 cm^-1 counted as 60): 543.0 J/(mol K)
Rotational constants (GHz): 0.929, 0.402, 0.375